Proton affinities, computed (isolated molecules, 298.15 K, ±0.5 kcal/mol):

O=Cc1cnc(O)nc1:

ion formed: atom, proton affinity (kcal/mol)
- O=Cc1cnc(O)[nH+]c1: N, 208.2
- Oc1ncc(C=[OH+])cn1: O, 194.0
- O=Cc1cnc([OH2+])nc1: O, 168.3

O=Cc1cnc([N+](=O)[O-])nc1:

- O=Cc1cnc([N+](=O)[O-])[nH+]c1: N, 196.3
- O=[N+]([O-])c1ncc(C=[OH+])cn1: O, 175.8

O=Cc1cncnc1:

- O=Cc1cnc[nH+]c1: N, 206.4
- [OH+]=Cc1cncnc1: O, 186.4

O=Cc1ncc(Br)cn1:

- O=Cc1ncc(Br)c[nH+]1: N, 208.7
- [OH+]=Cc1ncc(Br)cn1: O, 195.3

O=Cc1ncc(C2CC2)cn1:

- O=Cc1ncc(C2CC2)c[nH+]1: N, 218.6
- [OH+]=Cc1ncc(C2CC2)cn1: O, 204.2

O=Cc1ncc(Cl)cn1:

- O=Cc1ncc(Cl)c[nH+]1: N, 207.9
- [OH+]=Cc1ncc(Cl)cn1: O, 194.9

O=Cc1ncc(O)cn1:

- O=Cc1ncc(O)c[nH+]1: N, 213.3
- Oc1cnc(C=[OH+])nc1: O, 201.6
- O=Cc1ncc([OH2+])cn1: O, 157.6

O=Cc1ncc([N+](=O)[O-])cn1:

- O=Cc1ncc([N+](=O)[O-])c[nH+]1: N, 199.9
- O=[N+]([O-])c1cnc(C=[OH+])nc1: O, 186.0